Computed geometry and vibrations (isolated molecules, Å, at the energy minimum)

**CC(C)[C@@H](O)C(=O)OCF, C6H11FO3**

Vibrational wavenumbers, cm⁻¹: 48, 54, 88, 99, 173, 220, 231, 245, 279, 325, 358, 381, 399, 410, 579, 611, 666, 767, 849, 913, 939, 980, 985, 1053, 1074, 1095, 1144, 1177, 1195, 1214, 1231, 1293, 1318, 1328, 1356, 1381, 1409, 1426, 1448, 1467, 1494, 1503, 1514, 1520, 1523, 1809, 3030, 3036, 3039, 3054, 3110, 3110, 3113, 3122, 3129, 3187, 3765
Zero-point energy: 456 kJ/mol
Entropy at 298.15 K (vibrations below 60 cm^-1 counted as 60): 437.7 J/(mol K)
Rotational constants (GHz): 2.195, 0.821, 0.723

21
CC(C)[C@@H](O)C(=O)OCF C6H11FO3
C -3.124 -0.535 0.316
H -3.791 -0.923 -0.444
H 0.981 2.447 -0.626
H -3.272 -0.983 1.293
H 2.298 -0.815 -1.879
C 0.838 0.298 -0.720
H -0.283 1.790 0.407
F -3.319 0.810 0.425
H 2.453 0.940 -1.999
C 0.726 1.618 0.031
C -0.853 -0.758 0.798
H 0.992 -0.882 2.057
C 2.226 0.118 -1.321
H 0.097 0.278 -1.522
H 2.978 0.103 -0.534
H 0.530 -1.808 -0.409
H 1.415 1.632 0.876
O 1.467 -1.019 1.229
C 0.524 -0.895 0.195
O -1.821 -0.770 -0.148
O -1.062 -0.645 1.976

**CC(C)COC(=O)[C@@H](C)O, C7H14O3**

Vibrational wavenumbers, cm⁻¹: 37, 57, 63, 82, 199, 220, 229, 239, 270, 296, 319, 365, 384, 393, 427, 464, 563, 663, 760, 841, 849, 923, 936, 955, 964, 989, 1026, 1064, 1128, 1164, 1175, 1205, 1210, 1255, 1300, 1324, 1346, 1362, 1382, 1407, 1409, 1417, 1430, 1453, 1491, 1496, 1501, 1504, 1510, 1512, 1519, 1779, 3030, 3032, 3035, 3049, 3050, 3073, 3102, 3108, 3120, 3123, 3133, 3134, 3145, 3746
Zero-point energy: 549 kJ/mol
Entropy at 298.15 K (vibrations below 60 cm^-1 counted as 60): 450.4 J/(mol K)
Rotational constants (GHz): 2.632, 0.694, 0.615

24
CC(C)COC(=O)[C@@H](C)O C7H14O3
H -1.154 -1.380 -2.291
H -1.349 0.150 -1.434
H 1.156 -1.595 -1.233
H -0.400 -3.429 0.786
H 2.197 2.464 0.090
C -0.723 -1.508 -0.178
C 1.287 2.320 0.679
H 1.313 -1.641 0.541
C 1.079 0.828 0.832
O 0.976 0.288 1.908
H -1.973 -3.262 0.006
C 0.761 -1.213 -0.293
O 1.019 0.206 -0.343
H 1.353 2.180 2.588
H -0.813 2.761 0.501
H -0.532 -3.511 -0.974
C -0.916 -3.016 -0.080
C 0.109 2.957 -0.045
O 1.456 2.897 1.949
H -2.558 -1.123 -1.256
H 0.262 4.032 -0.086
H -1.079 -1.049 0.747
C -1.491 -0.927 -1.357
H 0.020 2.568 -1.057

**CC(C)COC(=O)[C@@H](O)C#N, C7H11NO3**

Vibrational wavenumbers, cm⁻¹: 36, 47, 64, 83, 136, 214, 224, 231, 247, 283, 308, 352, 395, 409, 424, 441, 529, 609, 663, 786, 842, 895, 934, 939, 962, 977, 990, 1020, 1143, 1163, 1206, 1211, 1240, 1301, 1331, 1349, 1351, 1383, 1411, 1418, 1432, 1452, 1492, 1498, 1504, 1513, 1520, 1800, 2292, 3032, 3032, 3048, 3079, 3080, 3104, 3110, 3122, 3127, 3142, 3726
Zero-point energy: 470 kJ/mol
Entropy at 298.15 K (vibrations below 60 cm^-1 counted as 60): 459.3 J/(mol K)
Rotational constants (GHz): 1.867, 0.667, 0.547

22
CC(C)COC(=O)[C@@H](O)C#N C7H11NO3
H -1.023 -2.806 1.925
C -0.239 -2.055 2.006
C -1.771 -0.321 1.015
O 1.585 1.589 -3.321
H -2.564 -1.059 0.905
H 1.147 2.798 -1.736
H -1.901 0.431 0.239
H -0.307 -1.610 3.000
H -1.895 0.163 1.985
N -1.739 1.871 -2.587
H 0.634 0.562 2.010
C 0.715 0.017 1.072
O 1.736 -0.260 -1.420
H 1.692 -0.458 1.001
C -0.597 1.865 -2.409
C 1.135 0.741 -1.124
H -0.300 -1.468 -0.050
O 0.631 1.048 0.055
C 0.861 1.834 -2.159
H 1.883 0.671 -3.261
H 0.723 -2.561 1.925
C -0.407 -0.992 0.928

**CC(C)COC(=O)[C@@H](O)S(C)(=O)=O, C7H14O5S**

Vibrational wavenumbers, cm⁻¹: 23, 50, 64, 91, 95, 141, 177, 202, 218, 237, 249, 263, 266, 312, 335, 357, 372, 405, 446, 475, 492, 531, 616, 626, 732, 798, 809, 825, 906, 934, 955, 971, 974, 983, 994, 1012, 1126, 1140, 1179, 1193, 1218, 1224, 1277, 1300, 1333, 1350, 1367, 1373, 1381, 1410, 1417, 1438, 1455, 1455, 1465, 1494, 1499, 1510, 1518, 1525, 1792, 3019, 3035, 3039, 3067, 3083, 3094, 3110, 3116, 3121, 3124, 3146, 3168, 3195, 3694
Zero-point energy: 577 kJ/mol
Entropy at 298.15 K (vibrations below 60 cm^-1 counted as 60): 508.8 J/(mol K)
Rotational constants (GHz): 1.123, 0.529, 0.440

27
CC(C)COC(=O)[C@@H](O)S(C)(=O)=O C7H14O5S
C 1.468 -0.043 1.515
H 0.174 -0.648 -2.933
H 3.178 -0.174 0.715
H -3.295 0.022 -1.641
H -1.920 -1.901 -2.415
H 1.312 2.199 3.437
C -2.671 -0.534 -0.942
S 0.667 1.579 1.261
H -0.242 0.561 -1.716
C -0.655 -0.174 -2.408
H 0.151 -2.526 -1.250
O 1.929 -1.268 -0.463
C -0.691 -2.062 -0.741
H -2.299 0.162 -0.191
O -0.181 -1.267 0.362
O 2.842 0.120 1.576
C 1.095 -0.940 0.343
C 1.504 2.587 2.441
H 1.064 3.576 2.328
C -1.514 -1.199 -1.679
O -0.710 1.468 1.639
H -1.306 -2.822 -0.266
H 2.563 2.600 2.211
H -3.298 -1.273 -0.442
H -1.257 0.367 -3.137
O 1.023 2.026 -0.055
H 1.070 -0.436 2.450